Computed proton affinities (gas phase, 298.15 K, machine-learned potential, ±0.5 kcal/mol)

**COC(=O)C=CCC(=O)OC**

ion formed: atom | proton affinity (kcal/mol)
- COC(=O)C=CCC(=[OH+])OC: O | 216.8
- COC(=O)CC=CC(=[OH+])OC: O | 204.4

**COC(=O)C=CCC(F)(F)F**

- COC(=[OH+])C=CCC(F)(F)F: O | 197.1
- C[OH+]C(=O)C=CCC(F)(F)F: O | 175.9

**COC(=O)C=CCC(N)=O**

- COC(=O)C=CCC(N)=[OH+]: O | 222.3